# Electron affinities of radicals (computed, isolated molecules, 298.15 K, from a machine-learned potential, ±0.02 eV)

radical,anion,electron affinity (eV)
COC(=O)[CH]C(=C=O)C1CC1,COC(=O)[CH-]C(=C=O)C1CC1,1.603
CN(C)CC([S])=C=O,CN(C)CC([S-])=C=O,1.905
COC(=O)[CH]C(F)=C=O,COC(=O)[CH-]C(F)=C=O,2.075